## Bonds broken and formed (computed, gas phase, 298.15 K, bond dissociation enthalpies in kcal/mol, machine-learned potential, ±0.5 kcal/mol)

CN(C=CS)CN + CCl → CN + CN(C=CS)CCl; broken N-C in CN(C=CS)CN 80.2, C-Cl in CCl 83.6; formed N-C in CN 84.2, C-Cl in CN(C=CS)CCl 78.7; ΔH 163.8 - 162.9 = 0.9 kcal/mol